Vibrations, calculated (gas phase, harmonic)

CC(=O)OCC(=O)c1cccc(C(C)C)c1, C13H16O3

Frequencies (harmonic, cm-1): 22, 32, 44, 57, 84, 105, 127, 129, 157, 214, 233, 241, 270, 309, 319, 326, 347, 413, 441, 450, 506, 523, 574, 597, 624, 651, 691, 710, 773, 805, 841, 862, 920, 930, 932, 942, 975, 999, 1005, 1016, 1038, 1046, 1069, 1071, 1122, 1132, 1142, 1175, 1193, 1215, 1268, 1288, 1309, 1312, 1347, 1353, 1370, 1398, 1403, 1412, 1423, 1467, 1479, 1482, 1488, 1493, 1498, 1510, 1514, 1525, 1633, 1652, 1760, 1812, 3032, 3034, 3042, 3067, 3069, 3106, 3111, 3117, 3119, 3129, 3144, 3176, 3183, 3190, 3192, 3206
Zero-point energy: 697 kJ/mol
Entropy at 298.15 K (vibrations below 60 cm^-1 counted as 60): 542.7 J/(mol K)
Rotational constants (GHz): 1.348, 0.218, 0.205

CC(=O)OCC(=O)c1cccc(C(F)(F)F)c1, C11H9F3O3

Frequencies (harmonic, cm-1): 2, 28, 34, 56, 81, 102, 109, 122, 163, 208, 293, 309, 319, 325, 334, 393, 416, 452, 481, 493, 557, 590, 598, 635, 656, 665, 708, 713, 790, 825, 860, 866, 922, 961, 997, 1015, 1017, 1020, 1044, 1072, 1096, 1119, 1137, 1183, 1188, 1211, 1240, 1277, 1311, 1326, 1351, 1364, 1405, 1414, 1465, 1475, 1481, 1488, 1527, 1640, 1663, 1766, 1814, 3066, 3068, 3125, 3145, 3185, 3196, 3207, 3217, 3218
Zero-point energy: 488 kJ/mol
Entropy at 298.15 K (vibrations below 60 cm^-1 counted as 60): 534.6 J/(mol K)
Rotational constants (GHz): 0.999, 0.209, 0.186